# Computed isomers (gas phase, 298.15 K)

## C4H7F3N2O3 (±2 kJ/mol)

isomer	enthalpy above the lowest of these (kJ/mol)
CN(C)N(OC(F)(F)F)C(=O)O	292
COCNC(=O)NOC(F)(F)F	238
O=C(NCCO)NOC(F)(F)F	208
NC[C@H](NOC(F)(F)F)C(=O)O	196
NCN[C@H](OC(F)(F)F)C(=O)O	86
NC(=O)[C@](N)(O)COC(F)(F)F	30
NC(=O)C[C@](N)(O)OC(F)(F)F	0

## C9H14OS2 (±0.9 kJ/mol)

isomer	enthalpy above the lowest of these (kJ/mol)
C1C[C@]23CCSC[C@@H]2O[C@@H]3CS1	34
C1CC23CCSC[C@H]2O[C@@H]3CS1	0